Enthalpies of isomers, calculated (isolated molecules, 298.15 K):

**C11H11ClO2 (±0.01 eV)**

isomer	ΔH relative to the lowest isomer listed (eV)
O=C(/C=C/CCl)COc1ccccc1	0.000
O=C(/C=C\CCl)COc1ccccc1	0.054

**C13H20N6O2 (±0.013 eV)**

isomer	ΔH relative to the lowest isomer listed (eV)
CN([C@H]1CC[C@H]1NC(=O)c1nnno1)[C@@H]1C[C@H]2CCN[C@H]21	0.000
CN([C@H]1C[C@H]2CCN[C@H]21)[C@H]1CC[C@H]1NC(=O)c1nnno1	0.003
CN([C@H]1CC[C@@H]1NC(=O)c1nnno1)[C@@H]1C[C@@H]2CCN[C@@H]21	0.032

**C12H14FN (±0.01 eV)**

isomer	ΔH relative to the lowest isomer listed (eV)
NC/C=C/[C@H]1C[C@H]1c1ccc(F)cc1	0.000
NC/C=C/[C@H]1C[C@@H]1c1ccc(F)cc1	0.016
NC/C=C\[C@H]1C[C@@H]1c1ccc(F)cc1	0.030
NC/C=C\[C@H]1C[C@H]1c1ccc(F)cc1	0.041

**C7H7FN2O3 (±0.02 eV)**

isomer	ΔH relative to the lowest isomer listed (eV)
CC(=O)Nc1oc(C(N)=O)cc1F	0.000
O=[N+]([O-])c1ccc(F)nc1CCO	2.880
CCOc1cc(F)nc([N+](=O)[O-])c1	3.028

**C9H8N2OS (±0.01 eV)**

isomer	ΔH relative to the lowest isomer listed (eV)
N#Cc1ccc(C/C(S)=N/O)cc1	0.000
N#Cc1ccc(C/C(S)=N\O)cc1	0.151

**C19H24N2OS2 (±0.015 eV)**

isomer	ΔH relative to the lowest isomer listed (eV)
OC[C@]12NCS[C@H]1[C@H](CC#Cc1ccccn1)C[C@@H]1CSCC[C@@H]12	0.000
OC[C@]12NCS[C@H]1[C@H](CC#Cc1ccccn1)C[C@@H]1CSCC[C@H]12	0.044
OC[C@]12NCS[C@H]1[C@H](CC#Cc1ccccn1)C[C@H]1CSCC[C@@H]12	0.166
OC[C@]12NCS[C@H]1[C@H](CC#Cc1ccccn1)C[C@H]1CSCC[C@H]12	0.276

**C4H7FOS (±0.014 eV)**

isomer	ΔH relative to the lowest isomer listed (eV)
CSC(=O)CCF	0.000
F[C@H]1CO[C@H](S)C1	0.462

**C14H24N2O3 (±0.013 eV)**

isomer	ΔH relative to the lowest isomer listed (eV)
CC(C)(C)[C@H]1OO[C@]23CCC[C@@H]2CN[C@H](/C=N/O)[C@H]13	0.000
CC(C)(C)[C@H]1OO[C@@]23CCC[C@H]2CN[C@H](/C=N\O)[C@@H]13	0.216
CC(C)(C)[C@H]1OO[C@]23CCC[C@H]2CN[C@H](/C=N/O)[C@@H]13	0.283
CC(C)(C)[C@H]1OO[C@]23CCC[C@@H]2CN[C@H](/C=N/O)[C@@H]13	1.280